## Conformers, calculated (isolated molecules, atoms numbered as in the SMILES, hydrogens last, machine-learned potential, ±0.1 kcal/mol)

### O=C1[C@H](C2CC2)CC[C@@H]1c1ccccc1

conformer: shape | ΔE (kcal/mol)
- 1: C2-C3-C4-C5 -37°; C8-C9-C10-C11 -1° | 0.00
- 2: C2-C3-C4-C5 48°; C8-C9-C10-C11 1° | 0.07
- 3: C2-C3-C4-C5 -76°; C8-C9-C10-C11 3° | 0.17
- 4: C2-C3-C4-C5 79°; C8-C9-C10-C11 99° | 0.25
- 5: C2-C3-C4-C5 154°; C8-C9-C10-C11 177° | 0.33

### CSc1ccc([C@@H]2CO2)cc1

- 1: C1-S2-C3-C4 -1°; C5-C6-C7-C8 49° | 0.00
- 2: C1-S2-C3-C4 65°; C5-C6-C7-C8 49° | 0.90

### CC(=O)N[C@]1(Cc2nnn[nH]2)CC[C@@](N)(S(C)(=O)=O)CC1

- 1: C1-C2-N4-C5 -179°; C2-N4-C5-C6 -50°; N4-C5-C6-C7 -43°; C5-C6-C7-N8 -80°; C13-C14-N15-H33 -174°; N4 on C5 equatorial; C6 on C5 axial; N15 on C14 axial; S16 on C14 equatorial; hydrogen bond N11-H···O3 2.26 Å | 0.00
- 2: C1-C2-N4-C5 172°; C2-N4-C5-C6 43°; N4-C5-C6-C7 52°; C5-C6-C7-N8 86°; C13-C14-N15-H33 178°; hydrogen bond N4-H···N15 2.13 Å; hydrogen bond N11-H···O3 2.11 Å | 1.95
- 3: C1-C2-N4-C5 170°; C2-N4-C5-C6 41°; N4-C5-C6-C7 54°; C5-C6-C7-N8 87°; C13-C14-N15-H33 67°; hydrogen bond N4-H···N15 2.13 Å; hydrogen bond N11-H···O3 2.09 Å | 2.60
- 4: C1-C2-N4-C5 174°; C2-N4-C5-C6 44°; N4-C5-C6-C7 51°; C5-C6-C7-N8 85°; C13-C14-N15-H33 175°; hydrogen bond N4-H···N15 2.15 Å; hydrogen bond N11-H···O3 2.13 Å | 2.91
- 5: C1-C2-N4-C5 175°; C2-N4-C5-C6 60°; N4-C5-C6-C7 -109°; C5-C6-C7-N8 -114°; C13-C14-N15-H33 -176°; N4 on C5 equatorial; C6 on C5 axial; N15 on C14 axial; S16 on C14 equatorial; hydrogen bond N11-H···O3 1.87 Å | 3.26

### C=C(CO/C=C/C(C)=O)c1ccc(N)cc1

- 1: C1-C2-C3-O4 -124°; C2-C3-O4-C5 -178°; C3-O4-C5-C6 0°; C5-C6-C7-C8 1°; C1-C2-C10-C11 25° | 0.00
- 2: C1-C2-C3-O4 -140°; C2-C3-O4-C5 70°; C3-O4-C5-C6 3°; C5-C6-C7-C8 1°; C1-C2-C10-C11 -148° | 0.03
- 3: C1-C2-C3-O4 103°; C2-C3-O4-C5 179°; C3-O4-C5-C6 0°; C5-C6-C7-C8 1°; C1-C2-C10-C11 -158° | 0.19
- 4: C1-C2-C3-O4 102°; C2-C3-O4-C5 179°; C3-O4-C5-C6 1°; C5-C6-C7-C8 -178°; C1-C2-C10-C11 -156° | 0.20
- 5: C1-C2-C3-O4 -2°; C2-C3-O4-C5 179°; C3-O4-C5-C6 -1°; C5-C6-C7-C8 -1°; C1-C2-C10-C11 -38° | 0.34

### C=C(CO/C=C\C(C)=O)c1ccc(N)cc1

- 1: C1-C2-C3-O4 128°; C2-C3-O4-C5 171°; C3-O4-C5-C6 -170°; C5-C6-C7-C8 1°; C1-C2-C10-C11 151° | 0.00
- 2: C1-C2-C3-O4 128°; C2-C3-O4-C5 161°; C3-O4-C5-C6 -168°; C5-C6-C7-C8 -1°; C1-C2-C10-C11 -30° | 0.03
- 3: C1-C2-C3-O4 5°; C2-C3-O4-C5 79°; C3-O4-C5-C6 -176°; C5-C6-C7-C8 1°; C1-C2-C10-C11 147° | 0.17
- 4: C1-C2-C3-O4 103°; C2-C3-O4-C5 167°; C3-O4-C5-C6 -178°; C5-C6-C7-C8 -1°; C1-C2-C10-C11 24° | 0.62

### C#C/C=C/C(=O)OCc1ccc(C(F)(F)F)cc1

- 1: C3-C4-C5-O6 1°; C4-C5-O7-C8 -179°; C5-O7-C8-C9 85°; O7-C8-C9-C10 83°; C11-C12-C13-F14 87° | 0.00
- 2: C3-C4-C5-O6 1°; C4-C5-O7-C8 179°; C5-O7-C8-C9 -83°; O7-C8-C9-C10 98°; C11-C12-C13-F14 11° | 0.02
- 3: C3-C4-C5-O6 176°; C4-C5-O7-C8 177°; C5-O7-C8-C9 -85°; O7-C8-C9-C10 95°; C11-C12-C13-F14 -29° | 0.66
- 4: C3-C4-C5-O6 0°; C4-C5-O7-C8 -180°; C5-O7-C8-C9 180°; O7-C8-C9-C10 95°; C11-C12-C13-F14 93° | 0.78
- 5: C3-C4-C5-O6 0°; C4-C5-O7-C8 -180°; C5-O7-C8-C9 180°; O7-C8-C9-C10 89°; C11-C12-C13-F14 151° | 0.79